Calculated bond dissociation enthalpy by substituent (isolated molecules, 298.15 K, machine-learned potential, ±0.5 kcal/mol)

| substituent | molecule | product | bond dissociation enthalpy (kcal/mol) |
| --- | --- | --- | --- |
| methylthio | CSCC(F)F | CSC[CH]F + [F] | 119.9 |
| cyano | N#CCC(F)F | N#CC[CH]F + [F] | 120.6 |
| carbamoyl | NC(=O)CC(F)F | NC(=O)C[CH]F + [F] | 120.6 |
| cyanomethyl | N#CCCC(F)F | N#CCC[CH]F + [F] | 121.0 |
| 4-cyanophenyl | N#Cc1ccc(CC(F)F)cc1 | N#Cc1ccc(C[CH]F)cc1 + [F] | 121.2 |
| ethynyl | C#CCC(F)F | C#CC[CH]F + [F] | 121.3 |
| 4-(trifluoromethyl)phenyl | FC(F)Cc1ccc(C(F)(F)F)cc1 | [F] + F[CH]Cc1ccc(C(F)(F)F)cc1 | 121.4 |
| H | CC(F)F | C[CH]F + [F] | 121.5 |
| phenyl | FC(F)Cc1ccccc1 | [F] + F[CH]Cc1ccccc1 | 121.5 |
| vinyl | C=CCC(F)F | C=CC[CH]F + [F] | 121.7 |
| acetamido | CC(=O)NCC(F)F | CC(=O)NC[CH]F + [F] | 121.8 |
| hydroxymethyl | OCCC(F)F | OCC[CH]F + [F] | 121.9 |

| substituent | molecule | product | bond dissociation enthalpy (kcal/mol) |
| --- | --- | --- | --- |
| mercapto | CC(=O)Oc1ccc(S)cc1 | CC(=O)Oc1[c]cc(S)cc1 + [H] | 113.5 |
| phenyl | CC(=O)Oc1ccc(-c2ccccc2)cc1 | CC(=O)Oc1[c]cc(-c2ccccc2)cc1 + [H] | 113.6 |
| isopropyl | CC(=O)Oc1ccc(C(C)C)cc1 | CC(=O)Oc1[c]cc(C(C)C)cc1 + [H] | 113.6 |
| benzyl | CC(=O)Oc1ccc(Cc2ccccc2)cc1 | CC(=O)Oc1[c]cc(Cc2ccccc2)cc1 + [H] | 113.6 |
| carboxymethyl | CC(=O)Oc1ccc(CC(=O)O)cc1 | CC(=O)Oc1[c]cc(CC(=O)O)cc1 + [H] | 113.8 |
| hydroxy | CC(=O)Oc1ccc(O)cc1 | CC(=O)Oc1[c]cc(O)cc1 + [H] | 113.8 |
| hydroxymethyl | CC(=O)Oc1ccc(CO)cc1 | CC(=O)Oc1[c]cc(CO)cc1 + [H] | 113.8 |
| chloromethyl | CC(=O)Oc1ccc(CCl)cc1 | CC(=O)Oc1[c]cc(CCl)cc1 + [H] | 113.8 |
| methylsulfonyl | CC(=O)Oc1ccc(S(C)(=O)=O)cc1 | CC(=O)Oc1[c]cc(S(C)(=O)=O)cc1 + [H] | 114.0 |
| acetyl | CC(=O)Oc1ccc(C(C)=O)cc1 | CC(=O)Oc1[c]cc(C(C)=O)cc1 + [H] | 114.7 |
| azidocarbonyl | CC(=O)Oc1ccc(C(=O)N=[N+]=[N-])cc1 | CC(=O)Oc1[c]cc(C(=O)N=[N+]=[N-])cc1 + [H] | 115.1 |
| nitro | CC(=O)Oc1ccc([N+](=O)[O-])cc1 | CC(=O)Oc1[c]cc([N+](=O)[O-])cc1 + [H] | 115.5 |

| substituent | molecule | product | bond dissociation enthalpy (kcal/mol) |
| --- | --- | --- | --- |
| ethynyl | C#CCCCCCC(C)C | C#C[CH]CCCCC(C)C + [H] | 89.4 |
| acetyl | CC(=O)CCCCCC(C)C | CC(=O)[CH]CCCCC(C)C + [H] | 91.7 |
| cyano | CC(C)CCCCCC#N | CC(C)CCCC[CH]C#N + [H] | 93.2 |
| methoxycarbonyl | COC(=O)CCCCCC(C)C | COC(=O)[CH]CCCCC(C)C + [H] | 94.0 |
| carbamoyl | CC(C)CCCCCC(N)=O | CC(C)CCCC[CH]C(N)=O + [H] | 94.1 |
| hydroxy | CC(C)CCCCCO | CC(C)CCCC[CH]O + [H] | 95.2 |
| nitro | CC(C)CCCCC[N+](=O)[O-] | CC(C)CCCC[CH][N+](=O)[O-] + [H] | 96.8 |
| chloro | CC(C)CCCCCCl | CC(C)CCCC[CH]Cl + [H] | 97.5 |
| benzyl | CC(C)CCCCCCc1ccccc1 | CC(C)CCCC[CH]Cc1ccccc1 + [H] | 97.7 |
| isopropyl | CC(C)CCCCCC(C)C | CC(C)[CH]CCCCC(C)C + [H] | 98.8 |
| ethyl | CCCCCCCC(C)C | CC[CH]CCCCC(C)C + [H] | 98.9 |
| fluoro | CC(C)CCCCCF | CC(C)CCCC[CH]F + [H] | 99.5 |